## Geometry and vibrations, calculated (gas phase, Å, at the energy minimum)

### CCn1nnnc1F, C3H5FN4

13
CCn1nnnc1F C3H5FN4
C 0.8011 -1.5600 0.0495
H -1.2360 -1.0807 -0.5154
N 0.6965 1.5736 -0.6234
H 1.7997 -1.1561 -0.1001
N -0.2080 0.6656 -0.1992
H 0.5929 -1.5926 1.1172
H -0.0351 -0.6701 -1.7412
F -1.9157 0.6618 1.3492
C -0.2260 -0.7085 -0.6721
H 0.7740 -2.5763 -0.3379
N -0.5689 2.5069 0.9071
N 0.4695 2.6598 0.0361
C -0.9439 1.2767 0.7302

Frequencies (harmonic, cm-1): 27, 124, 205, 287, 310, 414, 503, 663, 714, 725, 754, 800, 982, 996, 1084, 1119, 1127, 1225, 1284, 1299, 1372, 1402, 1427, 1493, 1502, 1515, 1556, 1623, 3054, 3089, 3131, 3142, 3154
Zero-point energy: 60.2 kcal/mol
Entropy at 298.15 K (vibrations below 60 cm^-1 counted as 60): 351.8 J/(mol K)
Rotational constants (GHz): 3.342, 2.012, 1.382

### CN([C@H]1CN[C@H]2SCCC[C@H]2C1)[C@@H]1C[C@@H](CO)CC[C@@H]1C(C)(C)C, C20H38N2OS

62
CN([C@H]1CN[C@H]2SCCC[C@H]2C1)[C@@H]1C[C@@H](CO)CC[C@@H]1C(C)(C)C C20H38N2OS
C -2.9900 -0.8791 2.8959
H 0.7358 3.5513 1.3756
O -0.2008 3.1319 -2.4826
H -0.2942 -1.4410 2.5783
C 0.9254 -2.1430 0.2254
C -2.0997 0.7739 4.4963
H -2.9833 1.4017 4.3670
H -1.0171 3.6697 1.4687
C 2.4771 -0.3110 -3.2774
H -0.1515 2.1885 3.2413
H -1.1748 4.2696 -1.0380
H 4.4658 -1.0422 -2.9475
H 1.3975 -3.8993 -0.7222
H -2.3008 0.0743 5.3091
H -2.4260 2.3578 -0.2383
C -0.2731 3.6588 -1.1616
H -1.2731 1.4104 4.8102
C -1.9780 -1.5483 -0.6283
C -1.5391 1.0234 2.0655
C 0.2727 -0.7863 -0.1412
C 2.1970 -2.3882 -1.8193
H 1.8527 -1.9637 0.7894
N 1.1622 -2.9479 -0.9692
H -2.8346 0.2685 0.5804
H -1.6484 1.2996 -1.3959
H -0.8068 -1.6065 4.2615
S 2.0145 -3.1991 -3.4333
H -3.2354 -1.4917 3.7650
C -1.7820 0.0038 3.2098
H -0.0720 -1.1144 -2.2625
H 0.7759 -0.0241 0.4522
H 0.6308 1.1711 2.0579
H 2.6484 0.7617 -3.1795
C 2.0148 -0.8598 -1.9266
C -1.7703 0.5077 0.6218
C -0.3072 2.4979 -0.1904
H -1.4686 -2.4727 -0.8978
C 3.7382 -1.0162 -3.7620
H 0.5717 1.8865 -0.4063
H 1.6797 -0.4416 -4.0124
H 0.5980 4.2885 -0.9539
C -0.2364 1.8140 2.2205
H 3.2054 -2.4418 -5.3073
H -2.3398 1.7693 2.1812
C 3.4565 -2.4461 -4.2474
H 0.2907 -0.3081 3.8081
H 0.3795 0.5385 -1.8809
H -0.2270 3.8602 -3.1040
N -1.1353 -0.7709 0.2685
H 2.6542 -0.4124 -1.1540
H 3.2080 -2.6093 -1.4518
H -2.9106 -1.8016 -0.1230
H 4.2032 -0.4587 -4.5759
C 0.5663 -0.5025 -1.6235
H 0.2485 -2.6944 0.8751
H 4.3310 -3.0813 -4.1145
H -2.7845 -1.5441 2.0597
H -2.2325 -1.0249 -1.5601
C -0.1900 2.9854 1.2469
C -1.5809 1.6718 -0.3734
C -0.5693 -0.8893 3.4734
H -3.8680 -0.2744 2.6577

Frequencies (harmonic, cm-1): 27, 39, 45, 60, 74, 87, 106, 117, 125, 144, 171, 186, 200, 213, 224, 230, 237, 251, 260, 263, 280, 288, 296, 300, 311, 322, 333, 336, 360, 378, 385, 402, 431, 434, 445, 452, 474, 493, 504, 527, 549, 580, 626, 629, 700, 708, 734, 742, 786, 805, 817, 818, 848, 858, 864, 906, 930, 934, 935, 942, 950, 953, 954, 988, 991, 1001, 1002, 1008, 1028, 1046, 1052, 1066, 1069, 1070, 1078, 1086, 1107, 1113, 1118, 1127, 1133, 1147, 1156, 1166, 1174, 1179, 1187, 1210, 1217, 1224, 1231, 1244, 1261, 1263, 1269, 1274, 1278, 1288, 1289, 1303, 1306, 1313, 1321, 1327, 1332, 1345, 1347, 1355, 1361, 1375, 1376, 1378, 1388, 1392, 1392, 1393, 1397, 1402, 1408, 1412, 1422, 1445, 1454, 1468, 1474, 1483, 1484, 1485, 1491, 1492, 1495, 1497, 1499, 1504, 1506, 1508, 1510, 1511, 1517, 1524, 1527, 1532, 2943, 2950, 2956, 2963, 2982, 2989, 2997, 3002, 3021, 3025, 3029, 3031, 3032, 3040, 3040, 3047, 3053, 3055, 3060, 3065, 3068, 3077, 3080, 3088, 3088, 3090, 3092, 3096, 3097, 3101, 3108, 3111, 3115, 3121, 3132, 3148, 3543, 3860
Zero-point energy: 356.3 kcal/mol
Entropy at 298.15 K (vibrations below 60 cm^-1 counted as 60): 691.7 J/(mol K)
Rotational constants (GHz): 0.344, 0.138, 0.112

### CS(=O)(=O)[C@H](CCC(=O)O)C(=O)O, C6H10O6S

23
CS(=O)(=O)[C@H](CCC(=O)O)C(=O)O C6H10O6S
C -0.5525 0.9503 0.4716
C -0.3977 2.4425 0.1201
H -2.3976 -1.5401 -1.0408
O -0.8224 2.8841 -0.9103
H 0.0177 -4.0378 -0.6063
H 1.8318 -0.2733 -0.9647
H -0.5003 0.2426 -1.5649
H -1.2069 0.8912 1.3492
C 2.1419 0.3711 -0.1462
H 0.5875 2.6716 1.7294
H -2.0550 0.7432 -0.9754
O 0.1827 3.2207 1.0318
C -1.5333 -1.2687 -0.4312
C -0.4535 -2.2473 -0.8052
H 3.0764 0.0222 0.2881
H 2.2313 1.4128 -0.4464
H -1.8156 -1.4487 0.6044
C -1.1625 0.1851 -0.7022
O -0.7015 -3.4667 -0.3088
O 0.7177 -1.1271 1.4525
O 0.4953 -2.0095 -1.5107
S 0.9563 0.2504 1.1467
O 1.3602 1.1314 2.2193

Frequencies (harmonic, cm-1): 58, 63, 67, 105, 124, 161, 184, 217, 249, 266, 282, 327, 339, 379, 413, 482, 505, 516, 538, 582, 618, 665, 693, 729, 764, 791, 858, 895, 954, 985, 990, 1004, 1074, 1105, 1140, 1170, 1206, 1225, 1252, 1280, 1320, 1340, 1357, 1364, 1392, 1428, 1445, 1457, 1465, 1470, 1493, 1807, 1831, 3034, 3054, 3058, 3084, 3120, 3130, 3162, 3174, 3549, 3773
Zero-point energy: 109.5 kcal/mol
Entropy at 298.15 K (vibrations below 60 cm^-1 counted as 60): 481.5 J/(mol K)
Rotational constants (GHz): 1.178, 0.535, 0.439